Relaxed molecules, calculated positions (Å). Atoms in the order of the SMILES, hydrogens last

Positions:
C1 3.283 -0.909 -2.838
C2 2.148 -1.025 -1.872
O3 0.978 -1.041 -2.154
O4 2.601 -1.123 -0.603
C5 1.589 -1.072 0.383
C6 1.013 0.327 0.530
O7 1.458 1.253 -0.105
C8 -0.116 0.473 1.521
C9 -1.514 0.569 0.870
C10 -1.802 -0.674 0.031
C11 -1.613 1.815 -0.006
C12 -2.535 0.664 2.001
H13 2.896 -0.912 -3.851
H14 3.981 -1.730 -2.695
H15 3.816 0.021 -2.644
H16 0.785 -1.775 0.164
H17 2.063 -1.357 1.321
H18 -0.109 -0.374 2.211
H19 0.069 1.383 2.094
H20 -1.729 -1.579 0.638
H21 -2.816 -0.625 -0.368
H22 -1.116 -0.764 -0.811
H23 -1.416 2.716 0.576
H24 -2.619 1.892 -0.421
H25 -0.902 1.786 -0.829
H26 -2.494 -0.220 2.639
H27 -2.351 1.542 2.622
H28 -3.545 0.741 1.595

Bonds of each atom but hydrogen, with their lengths:
C1: C2 1.495, H13 1.084, H14 1.087, H15 1.089
C2: C1 1.495, O3 1.204, O4 1.351
O3: C2 1.204
O4: C2 1.351, C5 1.414
C5: O4 1.414, C6 1.520, H16 1.090, H17 1.089
C6: C5 1.520, O7 1.208, C8 1.509
O7: C6 1.208
C8: C6 1.509, C9 1.545, H18 1.093, H19 1.091
C9: C8 1.545, C10 1.527, C11 1.526, C12 1.527
C10: C9 1.527, H20 1.092, H21 1.091, H22 1.090
C11: C9 1.526, H23 1.091, H24 1.091, H25 1.088
C12: C9 1.527, H26 1.091, H27 1.091, H28 1.091

Double bonds: C2=O3, C6=O7

SMILES: CC(=O)OCC(=O)CC(C)(C)C

Positions:
C1 3.104 0.309 -0.816
O2 1.774 0.762 -0.922
C3 0.892 -0.301 -1.188
C4 -0.504 0.241 -1.401
Cl5 -0.611 1.030 -3.015
C6 -0.942 1.248 -0.350
C7 -0.929 0.690 1.071
C8 -1.840 -0.487 1.251
C9 -1.562 -1.539 2.226
O10 -1.324 -1.761 0.832
H11 3.209 -0.424 -0.009
H12 3.438 -0.151 -1.750
H13 3.725 1.172 -0.599
H14 0.864 -1.001 -0.345
H15 1.210 -0.852 -2.078
H16 -1.189 -0.603 -1.449
H17 -1.949 1.586 -0.602
H18 -0.284 2.113 -0.409
H19 0.084 0.403 1.360
H20 -1.247 1.479 1.756
H21 -2.876 -0.335 0.962
H22 -0.667 -1.463 2.832
H23 -2.374 -2.116 2.645

Bonds of each atom but hydrogen, with their lengths:
C1: O2 1.409, H11 1.095, H12 1.093, H13 1.085
O2: C1 1.409, C3 1.407
C3: O2 1.407, C4 1.513, H14 1.096, H15 1.094
C4: C3 1.513, Cl5 1.800, C6 1.520, H16 1.088
Cl5: C4 1.800
C6: C4 1.520, C7 1.527, H17 1.092, H18 1.088
C7: C6 1.527, C8 1.499, H19 1.092, H20 1.092
C8: C7 1.499, C9 1.461, O10 1.437, H21 1.086
C9: C8 1.461, O10 1.431, H22 1.084, H23 1.081
O10: C8 1.437, C9 1.431

C4 [C@H]: H16, Cl5, C6 anticlockwise seen from C3

SMILES: COC[C@H](Cl)CC[C@@H]1CO1